**Conformers (computed, gas phase, atoms numbered as in the SMILES, hydrogens last, ±0.4 kJ/mol)**

**CN(C)COC(=O)O**

| conformer | shape | energy above the lowest (kJ/mol) |
| --- | --- | --- |
| 1 | C1-N2-C4-O5 -65°; N2-C4-O5-C6 180°; C4-O5-C6-O7 0°; O5-C6-O8-H17 -180° | 0.0 |
| 2 | C1-N2-C4-O5 -66°; N2-C4-O5-C6 179°; C4-O5-C6-O7 0°; O5-C6-O8-H17 0° | 7.0 |
| 3 | C1-N2-C4-O5 -65°; N2-C4-O5-C6 180°; C4-O5-C6-O7 -180°; O5-C6-O8-H17 180° | 12.5 |
| 4 | C1-N2-C4-O5 167°; N2-C4-O5-C6 -178°; C4-O5-C6-O7 2°; O5-C6-O8-H17 -179° | 14.6 |
| 5 | C1-N2-C4-O5 165°; N2-C4-O5-C6 -180°; C4-O5-C6-O7 0°; O5-C6-O8-H17 -1° | 20.2 |

**C=CCC(=O)C[C@@H](O)c1ccc(C)cc1**

| conformer | shape | energy above the lowest (kJ/mol) |
| --- | --- | --- |
| 1 | C1-C2-C3-C4 113°; C2-C3-C4-O5 90°; C3-C4-C6-C7 166°; C4-C6-C7-O8 62°; C6-C7-O8-H24 -60°; hydrogen bond O8-H···O5 2.05 Å | 0.0 |
| 2 | C1-C2-C3-C4 128°; C2-C3-C4-O5 13°; C3-C4-C6-C7 178°; C4-C6-C7-O8 60°; C6-C7-O8-H24 -64°; hydrogen bond O8-H···O5 2.08 Å | 1.7 |
| 3 | C1-C2-C3-C4 113°; C2-C3-C4-O5 120°; C3-C4-C6-C7 -111°; C4-C6-C7-O8 -65°; C6-C7-O8-H24 33°; hydrogen bond O8-H···O5 2.00 Å | 2.9 |
| 4 | C1-C2-C3-C4 19°; C2-C3-C4-O5 -101°; C3-C4-C6-C7 -155°; C4-C6-C7-O8 -60°; C6-C7-O8-H24 50°; hydrogen bond O8-H···O5 1.96 Å | 3.1 |
| 5 | C1-C2-C3-C4 113°; C2-C3-C4-O5 102°; C3-C4-C6-C7 136°; C4-C6-C7-O8 172°; C6-C7-O8-H24 176° | 5.3 |

**C[C@@H](c1ccnc2nnncc12)[C@@H]1CCCNCN1**

| conformer | shape | energy above the lowest (kJ/mol) |
| --- | --- | --- |
| 1 | C1-C2-C3-C4 36°; C1-C2-C13-C14 -60° | 0.0 |
| 2 | C1-C2-C3-C4 25°; C1-C2-C13-C14 69° | 8.4 |
| 3 | C1-C2-C3-C4 28°; C1-C2-C13-C14 67° | 8.7 |
| 4 | C1-C2-C3-C4 100°; C1-C2-C13-C14 78° | 9.6 |
| 5 | C1-C2-C3-C4 58°; C1-C2-C13-C14 177° | 10.3 |

**C(=Cc1ccccc1)=Cc1ccccc1**

| conformer | shape | energy above the lowest (kJ/mol) |
| --- | --- | --- |
| 1 | C1-C2-C3-C4 -179°; C1-C9-C10-C11 179° | 0.0 |
| 2 | C1-C2-C3-C4 -177°; C1-C9-C10-C11 -175° | 0.0 |

**C=C(CO/C=C/CC)C(N)=O**

| conformer | shape | energy above the lowest (kJ/mol) |
| --- | --- | --- |
| 1 | C1-C2-C3-O4 -119°; C2-C3-O4-C5 -179°; C3-O4-C5-C6 1°; C5-C6-C7-C8 120°; C1-C2-C9-N10 169° | 0.0 |
| 2 | C1-C2-C3-O4 118°; C2-C3-O4-C5 180°; C3-O4-C5-C6 -1°; C5-C6-C7-C8 117°; C1-C2-C9-N10 -169° | 0.1 |
| 3 | C1-C2-C3-O4 -131°; C2-C3-O4-C5 75°; C3-O4-C5-C6 1°; C5-C6-C7-C8 119°; C1-C2-C9-N10 176° | 2.0 |
| 4 | C1-C2-C3-O4 -131°; C2-C3-O4-C5 76°; C3-O4-C5-C6 0°; C5-C6-C7-C8 -118°; C1-C2-C9-N10 176° | 2.2 |
| 5 | C1-C2-C3-O4 124°; C2-C3-O4-C5 -68°; C3-O4-C5-C6 -175°; C5-C6-C7-C8 119°; C1-C2-C9-N10 -170° | 3.8 |

**C=C(CO/C=C\CC)C(N)=O**

| conformer | shape | energy above the lowest (kJ/mol) |
| --- | --- | --- |
| 1 | C1-C2-C3-O4 -123°; C2-C3-O4-C5 67°; C3-O4-C5-C6 -159°; C5-C6-C7-C8 110°; C1-C2-C9-N10 170° | 0.0 |
| 2 | C1-C2-C3-O4 123°; C2-C3-O4-C5 -68°; C3-O4-C5-C6 162°; C5-C6-C7-C8 117°; C1-C2-C9-N10 -170° | 1.0 |
| 3 | C1-C2-C3-O4 -123°; C2-C3-O4-C5 67°; C3-O4-C5-C6 178°; C5-C6-C7-C8 -121°; C1-C2-C9-N10 170° | 1.0 |
| 4 | C1-C2-C3-O4 120°; C2-C3-O4-C5 177°; C3-O4-C5-C6 167°; C5-C6-C7-C8 -116°; C1-C2-C9-N10 -168° | 3.9 |
| 5 | C1-C2-C3-O4 121°; C2-C3-O4-C5 176°; C3-O4-C5-C6 -164°; C5-C6-C7-C8 112°; C1-C2-C9-N10 -169° | 4.1 |